# Vibrations (computed, isolated molecules, harmonic)

## C[Si](C)(C)O/C=C\c1ccc([N+](=O)[O-])cc1, C11H15NO3Si

Vibrational wavenumbers, cm⁻¹: 9, 24, 49, 54, 62, 104, 123, 136, 156, 159, 168, 193, 198, 239, 245, 283, 302, 317, 368, 418, 420, 527, 556, 590, 617, 638, 676, 688, 697, 704, 706, 758, 768, 772, 785, 790, 850, 857, 871, 872, 876, 882, 927, 941, 986, 1003, 1034, 1111, 1127, 1136, 1204, 1229, 1296, 1297, 1299, 1302, 1338, 1350, 1384, 1437, 1454, 1458, 1459, 1463, 1467, 1473, 1477, 1534, 1576, 1643, 1646, 1695, 3030, 3031, 3034, 3111, 3113, 3118, 3118, 3120, 3122, 3135, 3185, 3188, 3229, 3234, 3248
Zero-point energy: 151.9 kcal/mol
Entropy at 298.15 K (vibrations below 60 cm^-1 counted as 60): 573.9 J/(mol K)
Rotational constants (GHz): 1.163, 0.177, 0.161

## C[Si](C)(C)O/C=C\c1ccco1, C9H14O2Si

Vibrational wavenumbers, cm⁻¹: 7, 38, 59, 83, 131, 133, 153, 158, 189, 191, 204, 216, 282, 293, 313, 489, 580, 608, 626, 674, 685, 697, 698, 708, 741, 761, 768, 778, 822, 851, 869, 874, 879, 900, 908, 919, 971, 1029, 1108, 1116, 1170, 1227, 1261, 1289, 1294, 1295, 1300, 1408, 1454, 1454, 1458, 1459, 1467, 1470, 1477, 1538, 1618, 1701, 3030, 3030, 3034, 3110, 3112, 3117, 3118, 3120, 3123, 3151, 3217, 3260, 3287, 3293
Zero-point energy: 131.3 kcal/mol
Entropy at 298.15 K (vibrations below 60 cm^-1 counted as 60): 505.0 J/(mol K)
Rotational constants (GHz): 1.834, 0.371, 0.342

## C#CC/C=C/P, C5H7P

Vibrational wavenumbers, cm⁻¹: 108, 113, 181, 200, 251, 324, 347, 605, 647, 658, 700, 748, 869, 898, 918, 962, 996, 1046, 1104, 1238, 1249, 1330, 1362, 1472, 1676, 2180, 2399, 2418, 3032, 3063, 3145, 3150, 3463
Zero-point energy: 61.3 kcal/mol
Entropy at 298.15 K (vibrations below 60 cm^-1 counted as 60): 357.3 J/(mol K)
Rotational constants (GHz): 7.388, 1.227, 1.067

## C#CC/C=C\P, C5H7P

Vibrational wavenumbers, cm⁻¹: 24, 57, 130, 182, 318, 360, 476, 534, 645, 653, 656, 697, 848, 885, 929, 980, 988, 1040, 1115, 1208, 1252, 1321, 1385, 1465, 1659, 2180, 2398, 2434, 3023, 3061, 3160, 3180, 3467
Zero-point energy: 61.1 kcal/mol
Entropy at 298.15 K (vibrations below 60 cm^-1 counted as 60): 366.7 J/(mol K)
Rotational constants (GHz): 9.117, 1.177, 1.099

## C=C(C)/C=C/P, C5H9P

Vibrational wavenumbers, cm⁻¹: 122, 144, 159, 204, 219, 292, 431, 477, 489, 688, 757, 797, 842, 886, 911, 916, 991, 1000, 1043, 1068, 1101, 1253, 1324, 1346, 1414, 1448, 1490, 1505, 1630, 1679, 2396, 2421, 3035, 3097, 3134, 3139, 3147, 3152, 3238
Zero-point energy: 76.3 kcal/mol
Entropy at 298.15 K (vibrations below 60 cm^-1 counted as 60): 358.5 J/(mol K)
Rotational constants (GHz): 7.825, 1.201, 1.056

## C=C(C)/C=C\P, C5H9P

Vibrational wavenumbers, cm⁻¹: 60, 150, 180, 226, 263, 345, 396, 492, 606, 650, 691, 766, 833, 863, 923, 931, 983, 989, 1030, 1071, 1098, 1220, 1276, 1404, 1415, 1449, 1488, 1502, 1640, 1685, 2404, 2426, 3033, 3095, 3127, 3131, 3142, 3153, 3232
Zero-point energy: 76.3 kcal/mol
Entropy at 298.15 K (vibrations below 60 cm^-1 counted as 60): 358.8 J/(mol K)
Rotational constants (GHz): 5.789, 1.599, 1.372